A relaxed molecule, calculated positions (Å). Atoms in no particular order

{"atoms": ["H", "H", "H", "H", "H", "H", "H", "O", "H", "H", "C", "O", "C", "H", "C", "C", "H", "N"],
 "positions": [[-0.15, -0.006, 1.981], [0.848, 1.862, 1.248], [-1.036, -1.409, 1.406], [-0.43, 0.415, -2.584], [1.414, 2.625, -0.247], [0.12, -1.565, -1.453], [-1.429, 0.595, 0.016], [0.542, 0.827, -0.534], [1.292, -1.935, 1.894], [1.761, -0.93, 0.7], [-0.77, -0.957, -1.29], [-1.125, -0.235, -2.455], [0.616, 2.035, 0.194], [-1.603, -1.619, -1.06], [-0.205, -0.741, 1.17], [-0.531, -0.018, -0.127], [-0.324, 2.588, 0.127], [1.01, -1.532, 1.012]]}

Bonds of each atom but hydrogen, with their lengths:
O8: C13 1.412, C16 1.425
C11: H6 1.090, O12 1.416, H14 1.089, C16 1.514
O12: H4 0.960, C11 1.416
C13: H2 1.093, H5 1.086, O8 1.412, H17 1.093
C15: H1 1.096, H3 1.092, C16 1.520, N18 1.458
C16: H7 1.097, O8 1.425, C11 1.514, C15 1.520
N18: H9 1.010, H10 1.012, C15 1.458

C16 [C@H]: H7, C15, C11 anticlockwise seen from O8

SMILES: CO[C@H](CN)CO

Atoms in the order of the SMILES: C13, O8, C16, C15, N18, C11, O12